Reaction enthalpies from bond strengths (calculated, isolated molecules, 298.15 K, bond dissociation enthalpies in kJ/mol, ±3 kJ/mol)

Oc1cncc(C(F)(F)F)c1 + ClCl (chlorine) -> Oc1cnc(Cl)c(C(F)(F)F)c1 + Cl (hydrogen chloride)
Broken: C-H in Oc1cncc(C(F)(F)F)c1 457.0, Cl-Cl in ClCl (chlorine) 242.0
Formed: C-Cl in Oc1cnc(Cl)c(C(F)(F)F)c1 381.4, H-Cl in Cl (hydrogen chloride) 431.1
ΔH = 699.0 - 812.5 = -113.5 kJ/mol

Sc1cncc(-c2ccccc2)c1 + CCl (chloromethane) -> Cc1cncc(S)c1 + Clc1ccccc1 (chlorobenzene)
Broken: C-C in Sc1cncc(-c2ccccc2)c1 495.6, C-Cl in CCl (chloromethane) 349.7
Formed: C-C in Cc1cncc(S)c1 435.4, C-Cl in Clc1ccccc1 (chlorobenzene) 405.4
ΔH = 845.3 - 840.8 = 4.5 kJ/mol

c1ccc(-c2cncc(C3CC3)c2)cc1 + ClCl (chlorine) -> Cl (hydrogen chloride) + Clc1ccc(-c2cncc(C3CC3)c2)cc1
Broken: H-C in c1ccc(-c2cncc(C3CC3)c2)cc1 472.8, Cl-Cl in ClCl (chlorine) 242.0
Formed: H-Cl in Cl (hydrogen chloride) 431.1, C-Cl in Clc1ccc(-c2cncc(C3CC3)c2)cc1 406.3
ΔH = 714.8 - 837.4 = -122.6 kJ/mol